**Conformers, calculated (gas phase, atoms numbered as in the SMILES, hydrogens last, machine-learned potential, ±0.004 eV)**

**C=C[C@H](COC)C[C@@H](C#N)C=C**

conformer: shape, ΔE (eV)
1: C1-C2-C3-C4 -116°; C2-C3-C4-O5 177°; C3-C4-O5-C6 -180°; C2-C3-C7-C8 -59°; C3-C7-C8-C9 174°, 0.000
2: C1-C2-C3-C4 -110°; C2-C3-C4-O5 178°; C3-C4-O5-C6 -180°; C2-C3-C7-C8 -61°; C3-C7-C8-C9 78°, 0.021
3: C1-C2-C3-C4 114°; C2-C3-C4-O5 171°; C3-C4-O5-C6 -176°; C2-C3-C7-C8 -164°; C3-C7-C8-C9 61°, 0.021
4: C1-C2-C3-C4 -120°; C2-C3-C4-O5 175°; C3-C4-O5-C6 180°; C2-C3-C7-C8 -74°; C3-C7-C8-C9 163°, 0.023
5: C1-C2-C3-C4 -116°; C2-C3-C4-O5 -179°; C3-C4-O5-C6 -176°; C2-C3-C7-C8 -160°; C3-C7-C8-C9 59°, 0.027

**C=C[C@H](Cc1ccccc1)C[C@H](C#N)C=C**

1: C1-C2-C3-C4 -123°; C2-C3-C4-C5 175°; C3-C4-C5-C6 109°; C2-C3-C11-C12 -62°; C3-C11-C12-C13 -59°, 0.000
2: C1-C2-C3-C4 -121°; C2-C3-C4-C5 61°; C3-C4-C5-C6 -106°; C2-C3-C11-C12 -62°; C3-C11-C12-C13 -60°, 0.014
3: C1-C2-C3-C4 -119°; C2-C3-C4-C5 -62°; C3-C4-C5-C6 -91°; C2-C3-C11-C12 -60°; C3-C11-C12-C13 -57°, 0.045
4: C1-C2-C3-C4 -118°; C2-C3-C4-C5 -64°; C3-C4-C5-C6 -92°; C2-C3-C11-C12 -62°; C3-C11-C12-C13 -59°, 0.068
5: C1-C2-C3-C4 13°; C2-C3-C4-C5 172°; C3-C4-C5-C6 -69°; C2-C3-C11-C12 -57°; C3-C11-C12-C13 -54°, 0.096

**C=C[C@H](C#N)C[C@H](C=C)Oc1ccccc1**

1: C1-C2-C3-C4 3°; C2-C3-C6-C7 -173°; C3-C6-C7-C8 -176°; C6-C7-C8-C9 -113°; C6-C7-O10-C11 -157°, 0.000
2: C1-C2-C3-C4 -126°; C2-C3-C6-C7 -177°; C3-C6-C7-C8 -176°; C6-C7-C8-C9 -113°; C6-C7-O10-C11 -157°, 0.032
3: C1-C2-C3-C4 -118°; C2-C3-C6-C7 -55°; C3-C6-C7-C8 -159°; C6-C7-C8-C9 -114°; C6-C7-O10-C11 -150°, 0.106
4: C1-C2-C3-C4 127°; C2-C3-C6-C7 -179°; C3-C6-C7-C8 -177°; C6-C7-C8-C9 -115°; C6-C7-O10-C11 -152°, 0.107
5: C1-C2-C3-C4 -125°; C2-C3-C6-C7 -179°; C3-C6-C7-C8 179°; C6-C7-C8-C9 16°; C6-C7-O10-C11 -158°, 0.114

**C=C[C@H](C#N)C[C@@H](C=C)P(C)C**

1: C1-C2-C3-C4 4°; C2-C3-C6-C7 -177°; C3-C6-C7-C8 61°; C6-C7-C8-C9 -122°; C6-C7-P10-C11 169°, 0.000
2: C1-C2-C3-C4 -124°; C2-C3-C6-C7 -180°; C3-C6-C7-C8 60°; C6-C7-C8-C9 -129°; C6-C7-P10-C11 176°, 0.047
3: C1-C2-C3-C4 126°; C2-C3-C6-C7 -179°; C3-C6-C7-C8 60°; C6-C7-C8-C9 -122°; C6-C7-P10-C11 69°, 0.058
4: C1-C2-C3-C4 5°; C2-C3-C6-C7 -175°; C3-C6-C7-C8 65°; C6-C7-C8-C9 28°; C6-C7-P10-C11 176°, 0.066
5: C1-C2-C3-C4 -122°; C2-C3-C6-C7 -63°; C3-C6-C7-C8 169°; C6-C7-C8-C9 18°; C6-C7-P10-C11 -178°, 0.097

**C=C[C@H](C#N)C[C@H](C=C)c1ccc(F)cc1**

1: C1-C2-C3-C4 3°; C2-C3-C6-C7 -178°; C3-C6-C7-C8 -179°; C6-C7-C8-C9 -3°; C6-C7-C10-C11 -105°, 0.000
2: C1-C2-C3-C4 -125°; C2-C3-C6-C7 179°; C3-C6-C7-C8 180°; C6-C7-C8-C9 -3°; C6-C7-C10-C11 -106°, 0.025
3: C1-C2-C3-C4 -124°; C2-C3-C6-C7 179°; C3-C6-C7-C8 180°; C6-C7-C8-C9 114°; C6-C7-C10-C11 -114°, 0.041
4: C1-C2-C3-C4 -124°; C2-C3-C6-C7 -69°; C3-C6-C7-C8 -70°; C6-C7-C8-C9 -12°; C6-C7-C10-C11 -102°, 0.103